**Bonds broken and formed, calculated (gas phase, 298.15 K, bond dissociation enthalpies in kcal/mol, ±0.5 kcal/mol)**

FC(Br)CC1CCC1 + OO → OC1CCC1 + OCC(F)Br; broken C-C in FC(Br)CC1CCC1 90.2, O-O in OO 50.1; formed C-O in OC1CCC1 97.7, C-O in OCC(F)Br 93.6; ΔH 140.3 - 191.3 = -51.0 kcal/mol